# Molecules in contact (calculated, isolated molecules, best geometry found, against the relaxed molecules far apart, ±0.004 eV)

| pair | binding energy (eV) | closest contact |
| --- | --- | --- |
| CC(=S)CC#N with pyrrole, c1cc[nH]c1 | 0.326 | N···H 2.42 Å |